# Calculated effects of one substituent (isolated molecules, 298.15 K, from a machine-learned potential, ±0.02 eV)

## Bond dissociation enthalpy

substituent	molecule	product	bond dissociation enthalpy (eV)
vinyl	C=CCC(=O)Nc1cccc(C(=O)O)c1	[CH2]C=C + O=[C]Nc1cccc(C(=O)O)c1	3.203
ethynyl	C#CCC(=O)Nc1cccc(C(=O)O)c1	C#C[CH2] + O=[C]Nc1cccc(C(=O)O)c1	3.358
cyano	N#CCC(=O)Nc1cccc(C(=O)O)c1	[CH2]C#N + O=[C]Nc1cccc(C(=O)O)c1	3.447
formyl	O=CCC(=O)Nc1cccc(C(=O)O)c1	[CH2]C=O + O=[C]Nc1cccc(C(=O)O)c1	3.518
methylthio	CSCC(=O)Nc1cccc(C(=O)O)c1	[CH2]SC + O=[C]Nc1cccc(C(=O)O)c1	3.554
mercapto	O=C(CS)Nc1cccc(C(=O)O)c1	O=[C]Nc1cccc(C(=O)O)c1 + [CH2]S	3.558
dimethylamino	CN(C)CC(=O)Nc1cccc(C(=O)O)c1	[CH2]N(C)C + O=[C]Nc1cccc(C(=O)O)c1	3.584
acetyl	CC(=O)CC(=O)Nc1cccc(C(=O)O)c1	[CH2]C(C)=O + O=[C]Nc1cccc(C(=O)O)c1	3.616
amino	NCC(=O)Nc1cccc(C(=O)O)c1	[CH2]N + O=[C]Nc1cccc(C(=O)O)c1	3.620
acetamido	CC(=O)NCC(=O)Nc1cccc(C(=O)O)c1	[CH2]NC(C)=O + O=[C]Nc1cccc(C(=O)O)c1	3.645
carboxy	O=C(O)CC(=O)Nc1cccc(C(=O)O)c1	[CH2]C(=O)O + O=[C]Nc1cccc(C(=O)O)c1	3.659
nitro	O=C(C[N+](=O)[O-])Nc1cccc(C(=O)O)c1	O=[C]Nc1cccc(C(=O)O)c1 + [CH2][N+](=O)[O-]	3.680
methoxycarbonyl	COC(=O)CC(=O)Nc1cccc(C(=O)O)c1	[CH2]C(=O)OC + O=[C]Nc1cccc(C(=O)O)c1	3.681
cyclopropyl	O=C(CC1CC1)Nc1cccc(C(=O)O)c1	O=[C]Nc1cccc(C(=O)O)c1 + [CH2]C1CC1	3.686
chloro	O=C(CCl)Nc1cccc(C(=O)O)c1	O=[C]Nc1cccc(C(=O)O)c1 + [CH2]Cl	3.703
hydroxy	O=C(CO)Nc1cccc(C(=O)O)c1	O=[C]Nc1cccc(C(=O)O)c1 + [CH2]O	3.709
methoxy	COCC(=O)Nc1cccc(C(=O)O)c1	[CH2]OC + O=[C]Nc1cccc(C(=O)O)c1	3.727
bromo	O=C(CBr)Nc1cccc(C(=O)O)c1	O=[C]Nc1cccc(C(=O)O)c1 + [CH2]Br	3.745
acetoxy	CC(=O)OCC(=O)Nc1cccc(C(=O)O)c1	[CH2]OC(C)=O + O=[C]Nc1cccc(C(=O)O)c1	3.753
carbamoyl	NC(=O)CC(=O)Nc1cccc(C(=O)O)c1	[CH2]C(N)=O + O=[C]Nc1cccc(C(=O)O)c1	3.770
methyl	CCC(=O)Nc1cccc(C(=O)O)c1	[CH2]C + O=[C]Nc1cccc(C(=O)O)c1	3.795
trifluoromethyl	O=C(CC(F)(F)F)Nc1cccc(C(=O)O)c1	O=[C]Nc1cccc(C(=O)O)c1 + [CH2]C(F)(F)F	3.797
ethyl	CCCC(=O)Nc1cccc(C(=O)O)c1	[CH2]CC + O=[C]Nc1cccc(C(=O)O)c1	3.821
tert-butyl	CC(C)(C)CC(=O)Nc1cccc(C(=O)O)c1	[CH2]C(C)(C)C + O=[C]Nc1cccc(C(=O)O)c1	3.827
H	CC(=O)Nc1cccc(C(=O)O)c1	[CH3] + O=[C]Nc1cccc(C(=O)O)c1	3.829
isopropyl	CC(C)CC(=O)Nc1cccc(C(=O)O)c1	[CH2]C(C)C + O=[C]Nc1cccc(C(=O)O)c1	3.839
fluoro	O=C(CF)Nc1cccc(C(=O)O)c1	O=[C]Nc1cccc(C(=O)O)c1 + [CH2]F	3.862
hydroxymethyl	O=C(CCO)Nc1cccc(C(=O)O)c1	O=[C]Nc1cccc(C(=O)O)c1 + [CH2]CO	3.905
methylsulfonyl	CS(=O)(=O)CC(=O)Nc1cccc(C(=O)O)c1	[CH2]S(C)(=O)=O + O=[C]Nc1cccc(C(=O)O)c1	3.950
aminomethyl	NCCC(=O)Nc1cccc(C(=O)O)c1	[CH2]CN + O=[C]Nc1cccc(C(=O)O)c1	3.978

substituent	molecule	product	bond dissociation enthalpy (eV)
aminomethyl	NCc1cccc(Cl)n1	NCc1c[c]cc(Cl)n1 + [H]	4.864
dimethylamino	CN(C)c1cccc(Cl)n1	CN(C)c1c[c]cc(Cl)n1 + [H]	4.865
tert-butyl	CC(C)(C)c1cccc(Cl)n1	CC(C)(C)c1c[c]cc(Cl)n1 + [H]	4.865
isopropyl	CC(C)c1cccc(Cl)n1	CC(C)c1c[c]cc(Cl)n1 + [H]	4.870
ethyl	CCc1cccc(Cl)n1	CCc1c[c]cc(Cl)n1 + [H]	4.872
cyclopropyl	Clc1cccc(C2CC2)n1	Clc1c[c]cc(C2CC2)n1 + [H]	4.874
benzyl	Clc1cccc(Cc2ccccc2)n1	Clc1c[c]cc(Cc2ccccc2)n1 + [H]	4.875
phenyl	Clc1cccc(-c2ccccc2)n1	Clc1c[c]cc(-c2ccccc2)n1 + [H]	4.878
amino	Nc1cccc(Cl)n1	Nc1c[c]cc(Cl)n1 + [H]	4.880
H	Clc1ccccn1 (2-chloropyridine)	Clc1c[c]ccn1 + [H]	4.880
methylthio	CSc1cccc(Cl)n1	CSc1c[c]cc(Cl)n1 + [H]	4.880
vinyl	C=Cc1cccc(Cl)n1	C=Cc1c[c]cc(Cl)n1 + [H]	4.881
acetyl	CC(=O)c1cccc(Cl)n1	CC(=O)c1c[c]cc(Cl)n1 + [H]	4.883
mercapto	Sc1cccc(Cl)n1	Sc1c[c]cc(Cl)n1 + [H]	4.887
hydroxymethyl	OCc1cccc(Cl)n1	OCc1c[c]cc(Cl)n1 + [H]	4.890
methoxy	COc1cccc(Cl)n1	COc1c[c]cc(Cl)n1 + [H]	4.891
carbamoyl	NC(=O)c1cccc(Cl)n1	NC(=O)c1c[c]cc(Cl)n1 + [H]	4.892
acetamido	CC(=O)Nc1cccc(Cl)n1	CC(=O)Nc1c[c]cc(Cl)n1 + [H]	4.892
formyl	O=Cc1cccc(Cl)n1	O=Cc1c[c]cc(Cl)n1 + [H]	4.892
bromo	Clc1cccc(Br)n1	Clc1c[c]cc(Br)n1 + [H]	4.894
ethynyl	C#Cc1cccc(Cl)n1	C#Cc1c[c]cc(Cl)n1 + [H]	4.895
methoxycarbonyl	COC(=O)c1cccc(Cl)n1	COC(=O)c1c[c]cc(Cl)n1 + [H]	4.896
hydroxy	Oc1cccc(Cl)n1	Oc1c[c]cc(Cl)n1 + [H]	4.899
methylsulfonyl	CS(=O)(=O)c1cccc(Cl)n1	CS(=O)(=O)c1c[c]cc(Cl)n1 + [H]	4.901
chloro	Clc1cccc(Cl)n1	Clc1c[c]cc(Cl)n1 + [H]	4.901
carboxy	O=C(O)c1cccc(Cl)n1	O=C(O)c1c[c]cc(Cl)n1 + [H]	4.909
acetoxy	CC(=O)Oc1cccc(Cl)n1	CC(=O)Oc1c[c]cc(Cl)n1 + [H]	4.909
trifluoromethyl	FC(F)(F)c1cccc(Cl)n1	FC(F)(F)c1c[c]cc(Cl)n1 + [H]	4.912
fluoro	Fc1cccc(Cl)n1	Fc1c[c]cc(Cl)n1 + [H]	4.916
cyano	N#Cc1cccc(Cl)n1	N#Cc1c[c]cc(Cl)n1 + [H]	4.920
nitro	O=[N+]([O-])c1cccc(Cl)n1	O=[N+]([O-])c1c[c]cc(Cl)n1 + [H]	4.928

## Proton affinity

substituent	molecule	product	proton affinity (eV)
fluoro	O=C(O)Cc1cc(F)n[nH]1	O=C(O)Cc1cc(F)[nH+][nH]1	9.259
4-pyridyl	O=C(O)Cc1cc(-c2ccncc2)n[nH]1	O=C(O)Cc1cc(-c2ccncc2)[nH+][nH]1	9.523
methoxycarbonyl	COC(=O)c1cc(CC(=O)O)[nH]n1	COC(=O)c1cc(CC(=O)O)[nH][nH+]1	9.547
H	O=C(O)Cc1ccn[nH]1	O=C(O)Cc1cc[nH+][nH]1	9.618
phenyl	O=C(O)Cc1cc(-c2ccccc2)n[nH]1	O=C(O)Cc1cc(-c2ccccc2)[nH+][nH]1	9.816
2-furyl	O=C(O)Cc1cc(-c2ccco2)n[nH]1	O=C(O)Cc1cc(-c2ccco2)[nH+][nH]1	9.819
dimethylphosphino	CP(C)c1cc(CC(=O)O)[nH]n1	CP(C)c1cc(CC(=O)O)[nH][nH+]1	9.829
acetamido	CC(=O)Nc1cc(CC(=O)O)[nH]n1	CC(=O)Nc1cc(CC(=O)O)[nH][nH+]1	9.940